Proton affinities, computed (gas phase, 298.15 K, machine-learned potential, ±0.5 kcal/mol)

**CP(C)CCCl**

ion formed	atom	proton affinity (kcal/mol)
C[PH+](C)CCCl	P	226.9

**OC(O)(Br)Cc1cccs1**

ion formed	atom	proton affinity (kcal/mol)
OC([OH2+])(Br)Cc1cccs1	O	184.2

**CCC(=O)N(C)C[N+](=O)[O-]**

ion formed	atom	proton affinity (kcal/mol)
CCC(=[OH+])N(C)C[N+](=O)[O-]	O	206.1

**O=C(CCCl)c1ccco1**

ion formed	atom	proton affinity (kcal/mol)
[OH+]=C(CCCl)c1ccco1	O	207.1

**Cc1nc(C2CC2)cs1**

ion formed	atom	proton affinity (kcal/mol)
Cc1[nH+]c(C2CC2)cs1	N	226.1